# Bonds broken and formed (computed, isolated molecules, 298.15 K, bond dissociation enthalpies in kcal/mol, ±0.6 kcal/mol)

Brc1cc(Cc2ccccc2)ccn1 + chloromethane (CCl) -> toluene (Cc1ccccc1) + ClCc1ccnc(Br)c1: ΔH 1.1 kcal/mol
  broken: C-C in Brc1cc(Cc2ccccc2)ccn1 91.8, C-Cl in chloromethane (CCl) 83.6
  formed: C-C in toluene (Cc1ccccc1) 103.0, C-Cl in ClCc1ccnc(Br)c1 71.3